**Proton affinities of OC(Cl)C1CC1, computed (gas phase, 298.15 K, ±0.018 eV)**

ion formed	atom	proton affinity (eV)
[OH2+]C(Cl)C1CC1	O	7.850